# Bonds broken and formed (computed, isolated molecules, 298.15 K, bond dissociation enthalpies in kcal/mol, machine-learned potential, ±0.4 kcal/mol)

NCCBr + C (methane) → CCN (ethylamine) + CBr (bromomethane)
Broken: C-C in NCCBr 83.5, C-H in C (methane) 104.7
Formed: C-C in CCN (ethylamine) 82.5, C-H in CBr (bromomethane) 100.6
ΔH = 188.2 - 183.1 = 5.1 kcal/mol